Computed bond dissociation enthalpies of Cc1csc(S)n1 (gas phase, 298.15 K, ±0.019 eV)

| bond | radicals formed | bond dissociation enthalpy (eV) |
| --- | --- | --- |
| C-C | [CH3] (methyl radical) + Sc1n[c]cs1 | 4.650 |
| C-S | Cc1cs[c]n1 + [SH] (sulfanyl radical) | 3.755 |
| C-H | [CH2]c1csc(S)n1 + [H] (hydrogen atom) | 3.911 |
| C-H | Cc1[c]sc(S)n1 + [H] (hydrogen atom) | 5.141 |
| S-H | Cc1csc([S])n1 + [H] (hydrogen atom) | 3.418 |